Conformers of CN[C@H](C)c1nc(C(=O)O[C@@H]2CCCO[C@@H]2CN)no1, computed (isolated molecules, atoms numbered as in the SMILES, hydrogens last, ±0.4 kJ/mol):

conformer: shape | ΔE (kJ/mol)
1: C1-N2-C3-C4 -174°; N2-C3-C5-N6 35°; N6-C7-C8-O9 -5°; C7-C8-O10-C11 178°; C8-O10-C11-C12 -137°; O10 on C11 axial; C17 on C16 equatorial; hydrogen bond N18-H···O9 2.25 Å | 0.00
2: C1-N2-C3-C4 -173°; N2-C3-C5-N6 27°; N6-C7-C8-O9 -166°; C7-C8-O10-C11 -171°; C8-O10-C11-C12 -84°; O10 on C11 axial; C17 on C16 equatorial | 0.92
3: C1-N2-C3-C4 180°; N2-C3-C5-N6 -120°; N6-C7-C8-O9 5°; C7-C8-O10-C11 -178°; C8-O10-C11-C12 -83°; O10 on C11 axial; C17 on C16 equatorial | 3.34
4: C1-N2-C3-C4 -80°; N2-C3-C5-N6 -25°; N6-C7-C8-O9 1°; C7-C8-O10-C11 179°; C8-O10-C11-C12 -81°; O10 on C11 axial; C17 on C16 equatorial | 8.92
5: C1-N2-C3-C4 -170°; N2-C3-C5-N6 31°; N6-C7-C8-O9 -5°; C7-C8-O10-C11 -180°; C8-O10-C11-C12 -84°; O10 on C11 axial; C17 on C16 equatorial | 11.24